Bonds broken and formed (computed, isolated molecules, 298.15 K, bond dissociation enthalpies in kJ/mol, ±3 kJ/mol)

COC(=O)c1cccc2ccc(C(C)=O)cc12 + O → COC(=O)c1cccc2ccc(O)cc12 + CC=O
Broken: C-C in COC(=O)c1cccc2ccc(C(C)=O)cc12 413, O-H in O 496
Formed: C-O in COC(=O)c1cccc2ccc(O)cc12 472, C-H in CC=O 373
ΔH = 909 - 845 = 64 kJ/mol